## Bonds broken and formed, computed (isolated molecules, 298.15 K, bond dissociation enthalpies in kJ/mol, from a machine-learned potential, ±2 kJ/mol)

COC(=O)CC(=O)N(C)CCc1ccccc1 + methane, C -> COC(=O)CC(=O)N(C)C + ethylbenzene, CCc1ccccc1: ΔH 28.0 kJ/mol
  broken: N-C in COC(=O)CC(=O)N(C)CCc1ccccc1 390.2, C-H in methane, C 438.0
  formed: N-C in COC(=O)CC(=O)N(C)C 374.4, C-H in ethylbenzene, CCc1ccccc1 425.8

COC(=O)CC(=O)CBr + hydrogen peroxide, OO -> O=C(CO)CBr + COC(=O)O: ΔH -267.3 kJ/mol
  broken: C-C in COC(=O)CC(=O)CBr 363.1, O-O in hydrogen peroxide, OO 209.5
  formed: C-O in O=C(CO)CBr 371.6, C-O in COC(=O)O 468.3